Conformers, calculated (isolated molecules, atoms numbered as in the SMILES, hydrogens last, ±0.004 eV)

CC(C)(CN)[C@H]1CCCc2c(C(F)F)c[nH]c21

| conformer | shape | relative energy (eV) |
| --- | --- | --- |
| 1 | C1-C2-C4-N5 -45°; C2-C4-N5-H26 71°; C1-C2-C6-C7 -79°; C10-C11-C12-F13 -60°; hydrogen bond N16-H···N5 1.87 Å | 0.000 |
| 2 | C1-C2-C4-N5 -163°; C2-C4-N5-H26 -172°; C1-C2-C6-C7 41°; C10-C11-C12-F13 178°; hydrogen bond N16-H···N5 1.87 Å | 0.025 |
| 3 | C1-C2-C4-N5 78°; C2-C4-N5-H26 -164°; C1-C2-C6-C7 62°; C10-C11-C12-F13 -176°; hydrogen bond N16-H···N5 2.10 Å | 0.054 |
| 4 | C1-C2-C4-N5 173°; C2-C4-N5-H26 75°; C1-C2-C6-C7 52°; C10-C11-C12-F13 -63° | 0.140 |
| 5 | C1-C2-C4-N5 -61°; C2-C4-N5-H26 165°; C1-C2-C6-C7 169°; C10-C11-C12-F13 -62° | 0.153 |

CC(C)(CN)[C@H]1NC[C@]1(F)C#Cc1n[nH]c(C(N)=O)n1

| conformer | shape | relative energy (eV) |
| --- | --- | --- |
| 1 | C1-C2-C4-N5 -170°; C2-C4-N5-H29 178°; C1-C2-C6-N7 -159°; N15-C16-C17-N18 -180°; C16-C17-N18-H36 0° | 0.000 |
| 2 | C1-C2-C4-N5 -170°; C2-C4-N5-H29 -65°; C1-C2-C6-N7 -158°; N15-C16-C17-N18 180°; C16-C17-N18-H36 0° | 0.001 |
| 3 | C1-C2-C4-N5 -178°; C2-C4-N5-H29 89°; C1-C2-C6-N7 -46°; N15-C16-C17-N18 179°; C16-C17-N18-H36 180° | 0.032 |
| 4 | C1-C2-C4-N5 -59°; C2-C4-N5-H29 -170°; C1-C2-C6-N7 69°; N15-C16-C17-N18 180°; C16-C17-N18-H36 0°; hydrogen bond N7-H···N5 2.12 Å | 0.047 |
| 5 | C1-C2-C4-N5 -56°; C2-C4-N5-H29 -64°; C1-C2-C6-N7 -167°; N15-C16-C17-N18 -180°; C16-C17-N18-H36 0° | 0.078 |

CC(C)(C/N=C\c1ccc2ccccc2c1)COc1cccnn1

| conformer | shape | relative energy (eV) |
| --- | --- | --- |
| 1 | C1-C2-C4-N5 51°; C2-C4-N5-C6 110°; N5-C6-C7-C8 51°; C1-C2-C17-O18 177°; C2-C17-O18-C19 172° | 0.000 |
| 2 | C1-C2-C4-N5 171°; C2-C4-N5-C6 110°; N5-C6-C7-C8 -133°; C1-C2-C17-O18 56°; C2-C17-O18-C19 167° | 0.043 |
| 3 | C1-C2-C4-N5 -62°; C2-C4-N5-C6 -153°; N5-C6-C7-C8 -32°; C1-C2-C17-O18 179°; C2-C17-O18-C19 -180° | 0.185 |
| 4 | C1-C2-C4-N5 178°; C2-C4-N5-C6 -153°; N5-C6-C7-C8 148°; C1-C2-C17-O18 61°; C2-C17-O18-C19 -178° | 0.186 |

CC(C)(C/N=N/[C@H]1COC[C@@H]1B(O)O)[C@H]1NCCCO1

| conformer | shape | relative energy (eV) |
| --- | --- | --- |
| 1 | C1-C2-C4-N5 64°; C2-C4-N5-N6 128°; N5-N6-C7-C8 167°; C10-C11-B12-O13 22°; C11-B12-O13-H35 -1°; C2 on C15 equatorial; hydrogen bond O14-H···N5 1.99 Å | 0.000 |
| 2 | C1-C2-C4-N5 -61°; C2-C4-N5-N6 -130°; N5-N6-C7-C8 127°; C10-C11-B12-O13 146°; C11-B12-O13-H35 -1°; C2 on C15 equatorial | 0.008 |
| 3 | C1-C2-C4-N5 174°; C2-C4-N5-N6 -118°; N5-N6-C7-C8 -113°; C10-C11-B12-O13 -152°; C11-B12-O13-H35 -177°; C2 on C15 equatorial | 0.110 |
| 4 | C1-C2-C4-N5 65°; C2-C4-N5-N6 113°; N5-N6-C7-C8 -98°; C10-C11-B12-O13 23°; C11-B12-O13-H35 177°; C2 on C15 equatorial | 0.120 |
| 5 | C1-C2-C4-N5 67°; C2-C4-N5-N6 -121°; N5-N6-C7-C8 -59°; C10-C11-B12-O13 -58°; C11-B12-O13-H35 -179°; C2 on C15 equatorial | 0.283 |